# Calculated enthalpies of isomers of C3H9BN2O4 (isolated molecules, 298.15 K, ±0.02 eV)

{"isomer": "O=C(NCCO)NB(O)O", "relative_enthalpy_ev": 0.000}
{"isomer": "NC[C@H](CB(O)O)[N+](=O)[O-]", "relative_enthalpy_ev": 4.309}